**Binding of pairs of molecules, computed (gas phase, best geometry found, against the relaxed molecules far apart, ±0.1 kcal/mol)**

pair                     binding energy (kcal/mol)
N[C@@H](CF)CBr with CSC  3.7
FC(F)/C=C/Br with F      4.5
O=CCl with CBr           3.5
C=C with C=O             2.0